## Reaction thermochemistry, calculated (isolated molecules, 298.15 K, ±3 kJ/mol)

reaction: reaction enthalpy (kJ/mol); ΔG (kJ/mol)
COC(=O)c1oc(SC)cc1C(N)=O + ClCl (chlorine) -> CSc1cc(C(N)=O)c(C(=O)OCCl)o1 + Cl (hydrogen chloride): -114.8; -110.9
COC(=O)c1oc(SC)cc1C(N)=O + O (water) -> COC(=O)c1oc(SC)cc1C(=O)O + N (ammonia): 32.5; 31.3
COC(=O)c1oc(SC)cc1C(N)=O + OO (hydrogen peroxide) -> COC(=O)c1oc(S(C)=O)cc1C(N)=O + O (water): -190.5; -185.1
COC(=O)c1oc(SC)cc1C(N)=O + C (methane) -> COC(=O)c1oc(SC)cc1C + NC=O (formamide): 43.7; 27.0